Bonds broken and formed, calculated (isolated molecules, 298.15 K, bond dissociation enthalpies in kJ/mol, ±2 kJ/mol):

O=C(O)C1OC1CO + ClCl (chlorine) -> O=C(O)C1(Cl)OC1CO + Cl (hydrogen chloride)
Broken: C-H in O=C(O)C1OC1CO 425, Cl-Cl in ClCl (chlorine) 242
Formed: C-Cl in O=C(O)C1(Cl)OC1CO 345, H-Cl in Cl (hydrogen chloride) 431
ΔH = 667 - 776 = -109 kJ/mol

Nc1cnccc1C=O + OO (hydrogen peroxide) -> O (water) + Nc1cnccc1C(=O)O
Broken: H-C in Nc1cnccc1C=O 385, O-O in OO (hydrogen peroxide) 210
Formed: H-O in O (water) 496, C-O in Nc1cnccc1C(=O)O 460
ΔH = 595 - 956 = -361 kJ/mol